Calculated geometry (gas phase, Å, at the energy minimum)

CC(=O)O[C@@H](CCF)N=O, C5H8FNO3

Rotational constants (GHz): 2.014, 0.772, 0.628

18
CC(=O)O[C@@H](CCF)N=O C5H8FNO3
H 0.01 -1.45 3.48
H -0.47 -2.26 1.96
C -0.15 0.68 -1.74
C 0.57 -0.53 -2.29
H 0.26 -1.45 -1.78
H 0.13 1.56 -2.30
F 0.26 -0.67 -3.63
O -0.29 -0.16 0.48
C 0.22 -0.26 1.75
H 1.65 -0.42 -2.21
C -0.48 -1.32 2.52
O 1.12 0.44 2.13
C 0.20 0.91 -0.28
H 1.27 1.05 -0.12
O -1.14 2.15 1.07
H -1.52 -1.03 2.66
N -0.41 2.22 0.12
H -1.23 0.54 -1.83

CC(=O)OC[C@@H](N=O)C(F)(F)F, C5H6F3NO3

Rotational constants (GHz): 1.629, 0.510, 0.430

18
CC(=O)OC[C@@H](N=O)C(F)(F)F C5H6F3NO3
H -0.27 -1.13 -1.09
C -2.41 0.52 -1.33
H 2.15 -1.49 2.33
C -0.10 -0.15 -0.65
C 1.92 -0.80 0.33
H -1.84 -0.04 0.64
O -1.30 2.11 1.36
O 0.69 -0.27 0.54
F -2.79 -0.72 -1.66
F -3.50 1.20 -0.97
O 2.30 -1.16 -0.75
H 2.79 0.12 2.03
N -1.10 1.91 0.19
H 3.67 -1.30 1.42
F -1.91 1.10 -2.43
C 2.69 -0.87 1.61
H 0.41 0.48 -1.38
C -1.40 0.49 -0.20

CC(=O)OC[C@@H](N=O)[Si](C)(C)C, C7H15NO3Si

Rotational constants (GHz): 1.256, 0.490, 0.420

27
CC(=O)OC[C@@H](N=O)[Si](C)(C)C C7H15NO3Si
H 2.36 1.02 2.42
C -0.06 -1.15 -0.68
H -0.06 -0.63 3.78
H -0.30 1.00 -0.74
C 0.44 -0.59 -2.90
H -0.98 -0.49 -4.48
O -2.63 -0.85 0.01
H 0.00 -1.78 2.44
H 2.21 1.42 0.70
H 1.02 -1.21 -0.54
H -1.50 -0.93 2.81
H -0.54 -2.00 -0.20
C 1.93 0.69 1.47
Si 0.07 0.56 1.62
H -0.28 2.48 3.13
N -2.06 0.22 -0.03
C -0.67 2.18 2.16
O 1.33 0.12 -2.52
H 0.11 -1.87 -4.58
H -0.44 2.97 1.44
H 0.72 -0.24 -4.98
H -1.75 2.11 2.24
C -0.42 -0.82 2.77
C 0.05 -0.81 -4.33
O -0.35 -1.30 -2.08
C -0.60 0.15 -0.13
H 2.38 -0.26 1.21